Distorted molecules: calculated positions (Å) and forces (kcal/mol/Å, ±0.2); atoms in the order of the SMILES, hydrogens last

# FC(F)(F)O/C=N\COc1ccccc1

Energy above the relaxed shape: 137.5 kcal/mol

23
positions, forces
F -2.722 -0.756 4.332 -518.4 467.0 360.5
C -2.096 -1.391 3.847 516.1 -520.9 -379.8
F -2.620 -2.572 3.171 -10.2 51.8 19.0
F -1.230 -2.011 4.684 13.6 -10.0 23.0
O -1.321 -0.715 2.928 -10.3 39.2 -12.7
C -0.351 -1.317 2.221 13.6 -51.3 -25.8
N 0.334 -0.678 1.331 -17.1 -67.5 60.6
C 0.081 0.661 1.244 -30.4 93.9 -99.9
O 1.028 1.319 0.261 -13.9 -19.1 41.3
C 0.931 0.992 -1.029 -5.6 -3.2 -64.8
C 1.849 1.628 -1.921 -43.5 -17.0 9.8
C 1.751 1.393 -3.312 9.5 -14.6 45.3
C 0.847 0.430 -3.784 62.8 68.3 -83.2
C 0.005 -0.111 -2.914 -79.7 -106.4 -164.8
C -0.043 0.122 -1.684 2.8 4.3 265.1
H -0.369 -2.460 2.461 18.5 50.7 -23.0
H -0.926 0.950 0.738 25.3 -24.7 21.4
H 0.126 1.362 2.057 12.0 -10.3 21.6
H 2.503 2.365 -1.501 10.6 2.9 0.0
H 2.551 1.879 -3.828 -2.5 2.3 -24.9
H 0.781 0.299 -4.890 0.3 -6.3 27.1
H -0.729 -0.890 -3.341 25.6 28.6 16.3
H -0.647 -0.609 -0.990 20.7 42.5 -32.3

Bond to hydrogen, length, relaxed length, force on H away from its neighbour:
C6–H16 1.168 1.082 -54.6
C8–H17 1.163 1.092 -37.3
C8–H18 1.074 1.089 10.1
C11–H19 1.071 1.081 8.5
C12–H20 1.069 1.081 11.2
C13–H21 1.116 1.080 -26.1
C14–H22 1.152 1.081 -41.7
C15–H23 1.175 1.078 -56.2

# CO[C@@](O)(C[S@](C)=O)B(O)O

Energy above the relaxed shape: 8.5 kcal/mol

22
positions, forces
C 1.997 -0.075 1.651 -8.6 -4.4 0.3
O 1.707 0.023 0.260 14.6 14.0 7.5
C 0.625 -0.698 -0.218 -6.9 -35.3 16.2
O 0.783 -2.111 0.074 -23.2 28.1 15.3
C -0.674 -0.363 0.463 -11.8 -15.1 51.8
S -0.885 1.397 0.375 -20.3 12.2 -8.5
C -2.707 1.401 0.771 34.9 27.2 -14.6
O -0.745 1.704 -1.090 -2.6 -1.4 13.8
B 0.546 -0.416 -1.758 -6.9 0.9 -66.2
O -0.502 -1.026 -2.480 35.7 22.0 7.1
O 1.594 0.231 -2.422 -36.5 -23.4 18.1
H 1.928 -1.108 1.972 2.0 -4.0 0.7
H 1.304 0.515 2.260 3.2 2.7 -4.1
H 3.010 0.279 1.779 2.1 3.0 0.8
H 1.402 -2.450 -0.535 24.3 -15.8 -23.4
H -0.650 -0.663 1.582 -0.5 9.3 -39.6
H -1.521 -0.869 -0.014 7.1 2.2 -0.4
H -3.160 0.835 -0.036 -6.9 0.1 3.7
H -2.820 1.007 1.765 -5.6 -7.1 5.9
H -2.957 2.482 0.752 -3.2 -18.1 -1.9
H -0.427 -0.788 -3.421 -1.6 -3.6 15.2
H 2.131 0.585 -1.714 10.8 6.5 2.2

Bond to hydrogen, length, relaxed length, force on H away from its neighbour:
C1–H12 1.084 1.089 3.9
C1–H13 1.095 1.092 -2.9
C1–H14 1.081 1.085 3.0
O4–H15 0.932 0.961 37.2
C5–H16 1.159 1.092 -40.7
C5–H17 1.096 1.089 -6.3
C7–H18 1.085 1.088 0.1
C7–H19 1.075 1.089 8.6
C7–H20 1.110 1.087 -16.9
O10–H21 0.974 0.960 -15.7
O11–H22 0.957 0.962 10.1

# C=CC/C(C[Si](C)(C)C)=N\C

Energy above the relaxed shape: 8.7 kcal/mol

30
positions, forces
C 0.969 -1.429 3.175 39.9 -19.7 -5.4
C -0.235 -0.965 2.978 -24.3 47.2 -41.2
C -0.590 -0.006 1.791 -2.0 -5.2 31.7
C 0.534 0.109 0.793 -12.9 6.2 5.7
C 0.492 -0.876 -0.343 16.1 0.8 6.3
Si -0.417 -0.229 -1.836 0.4 24.6 -22.5
C -0.543 -1.600 -3.106 -2.4 21.8 -6.5
C -2.132 0.375 -1.400 26.1 0.4 56.2
C 0.539 1.254 -2.558 -20.7 -24.7 -37.5
N 1.425 1.014 0.849 15.7 -1.9 -12.4
C 1.450 1.979 1.946 -3.8 -4.9 -29.2
H 1.132 -2.110 3.981 4.9 -4.9 11.6
H 1.839 -1.262 2.513 -17.6 2.3 7.6
H -1.034 -1.146 3.667 -6.6 -5.9 5.6
H -1.479 -0.399 1.301 -1.7 -0.3 -0.9
H -0.868 0.998 2.200 4.8 -18.1 -6.2
H 1.526 -1.054 -0.688 -8.2 -1.5 3.2
H 0.053 -1.824 -0.010 2.6 2.4 -0.7
H -1.100 -2.422 -2.700 -3.5 -13.7 2.7
H 0.444 -1.910 -3.433 2.2 -5.5 0.0
H -1.085 -1.229 -3.990 3.7 -2.9 5.8
H -2.664 -0.442 -0.919 -8.2 -1.0 -1.2
H -2.087 1.204 -0.646 3.1 -15.5 -10.5
H -2.683 0.769 -2.187 -22.4 9.6 -38.2
H 0.725 1.977 -1.814 5.0 21.0 20.5
H 1.503 0.910 -2.947 -1.6 2.8 0.2
H -0.027 1.739 -3.418 14.2 -14.2 23.9
H 2.441 2.423 1.981 -2.1 -0.4 3.7
H 0.714 2.750 1.738 -0.5 7.1 0.9
H 1.184 1.501 2.854 -0.3 -5.9 26.9

Bond to hydrogen, length, relaxed length, force on H away from its neighbour:
C1–H12 1.068 1.079 12.6
C1–H13 1.106 1.083 -18.0
C2–H14 1.070 1.085 9.5
C3–H15 1.089 1.092 1.9
C3–H16 1.119 1.093 -19.7
C5–H17 1.104 1.092 -8.4
C5–H18 1.097 1.093 -3.3
C7–H19 1.073 1.091 13.3
C7–H20 1.085 1.091 3.6
C7–H21 1.101 1.091 -7.5
C8–H22 1.087 1.091 4.2
C8–H23 1.122 1.091 -18.4
C8–H24 1.038 1.092 44.5
C9–H25 1.054 1.090 29.8
C9–H26 1.095 1.091 -2.4
C9–H27 1.138 1.092 -31.2
C11–H28 1.086 1.087 -2.0
C11–H29 1.086 1.092 5.2
C11–H30 1.060 1.093 25.8

# O=[N+]([O-])[C@@H]1O[C@H]1Oc1ccccc1

Energy above the relaxed shape: 42.9 kcal/mol

20
positions, forces
O 3.708 -2.064 -0.380 -13.6 -9.8 -17.7
N 3.772 -1.340 0.569 64.0 21.8 50.0
O 4.857 -0.966 1.115 -48.4 -9.4 -18.4
C 2.555 -0.802 1.214 -20.2 -24.1 1.0
O 1.356 -1.665 0.999 38.3 22.1 5.6
C 1.508 -0.457 0.306 -34.3 21.4 -57.0
O 0.636 0.577 0.636 39.2 -26.5 10.6
C -0.556 0.517 0.020 -54.0 168.9 42.4
C -1.274 1.843 0.098 39.8 -41.8 -18.5
C -2.538 1.897 -0.550 61.9 70.0 67.5
C -3.088 0.788 -1.005 -97.7 -106.1 -71.3
C -2.458 -0.550 -0.977 -68.4 124.6 -17.4
C -1.251 -0.513 -0.431 81.4 -144.5 -7.6
H 2.690 -0.345 2.194 3.0 -7.8 -9.9
H 1.623 -0.492 -0.836 2.7 -9.3 40.7
H -0.736 2.749 0.547 -22.0 -35.6 -17.3
H -3.027 2.877 -0.483 -2.9 -14.6 -10.6
H -4.162 0.880 -1.506 55.3 -7.5 25.2
H -2.859 -1.346 -1.535 -11.3 -21.5 -2.0
H -0.706 -1.518 -0.453 -12.8 29.7 4.8

Bond to hydrogen, length, relaxed length, force on H away from its neighbour:
C4–H14 1.090 1.079 -11.8
C6–H15 1.148 1.084 -39.9
C9–H16 1.145 1.080 -45.3
C10–H17 1.097 1.080 -12.4
C11–H18 1.189 1.080 -61.2
C12–H19 1.052 1.080 21.6
C13–H20 1.143 1.081 -32.3

# C=CCCOC(=N)CC1CCC1

Energy above the relaxed shape: 7.3 kcal/mol

29
positions, forces
C -3.354 3.063 -1.761 3.9 9.5 14.2
C -2.567 2.045 -2.071 5.9 -18.4 -4.9
C -1.548 1.426 -1.147 0.8 22.5 -12.0
C -0.139 1.667 -1.688 -12.5 -35.5 -6.6
O 0.832 1.023 -0.859 2.1 15.1 7.8
C 1.027 -0.267 -1.043 -0.2 -61.8 -29.8
N 0.429 -0.959 -1.960 -0.7 31.3 12.7
C 1.997 -0.861 -0.065 11.7 26.4 23.6
C 1.362 -0.858 1.340 5.0 16.7 -3.1
C 0.111 -1.738 1.605 3.5 -2.1 -34.5
C 0.658 -2.049 2.962 18.2 37.9 47.1
C 2.109 -1.601 2.478 -47.7 1.2 -1.7
H -4.053 3.489 -2.447 -6.5 1.1 -7.3
H -3.284 3.530 -0.784 -0.8 -0.5 -1.1
H -2.664 1.577 -3.052 2.2 3.1 3.3
H -1.646 1.856 -0.152 1.7 0.6 2.0
H -1.692 0.369 -1.091 -3.8 -17.3 1.5
H -0.032 1.262 -2.702 -3.5 4.1 4.6
H 0.110 2.686 -1.667 7.5 30.5 0.6
H 0.711 -1.930 -1.952 4.9 1.6 4.9
H 2.292 -1.879 -0.318 -4.2 1.3 -6.1
H 2.922 -0.224 -0.042 -16.6 -12.8 0.2
H 1.150 0.192 1.642 3.6 -14.8 -3.8
H 0.149 -2.618 0.931 -2.2 7.7 8.6
H -0.871 -1.276 1.514 1.3 -0.3 1.0
H 0.520 -3.023 3.375 1.3 -16.7 2.9
H 0.294 -1.318 3.751 7.2 -16.8 -22.5
H 2.621 -2.449 2.112 14.9 -21.2 -12.5
H 2.764 -1.042 3.113 2.9 7.8 11.0

Bond to hydrogen, length, relaxed length, force on H away from its neighbour:
C1–H13 1.068 1.080 9.4
C1–H14 1.085 1.082 -1.3
C2–H15 1.091 1.084 -4.5
C3–H16 1.088 1.090 1.9
C3–H17 1.068 1.091 17.7
C4–H18 1.097 1.089 -6.1
C4–H19 1.049 1.088 31.4
N7–H20 1.011 1.013 -0.1
C8–H21 1.090 1.091 -0.9
C8–H22 1.123 1.091 -20.9
C9–H23 1.113 1.090 -15.7
C10–H24 1.109 1.092 -11.4
C10–H25 1.089 1.088 -1.4
C11–H26 1.067 1.087 16.2
C11–H27 1.136 1.089 -28.8
C12–H28 1.056 1.090 28.6
C12–H29 1.070 1.088 12.4

# CC(=O)NC[C@@](O)(C#N)c1ccncc1

Energy above the relaxed shape: 13.7 kcal/mol

26
positions, forces
C 3.886 -1.307 1.344 0.0 -0.1 0.3
C 2.744 -0.953 0.435 -0.1 0.2 0.9
O 2.558 -1.535 -0.629 0.0 -0.6 -1.0
N 1.922 0.037 0.854 -0.2 0.3 0.4
C 0.805 0.513 0.067 -0.1 -0.3 -0.8
C -0.402 -0.455 0.011 -1.0 -0.2 2.5
O -0.154 -1.547 -0.823 0.4 -0.5 -0.7
C -0.664 -0.911 1.403 43.7 89.3 -316.8
N -0.803 -1.194 2.419 -43.3 -88.4 315.5
C -1.606 0.314 -0.512 0.8 -0.4 0.0
C -2.345 1.157 0.312 0.0 -0.2 -0.7
C -3.387 1.886 -0.245 -0.6 0.4 0.0
N -3.728 1.830 -1.535 0.3 0.0 0.1
C -3.012 1.013 -2.309 0.0 -0.2 -0.2
C -1.950 0.238 -1.854 -0.6 0.9 0.7
H 4.806 -1.275 0.768 0.3 0.0 -0.3
H 3.970 -0.644 2.201 0.0 0.0 0.0
H 3.743 -2.328 1.690 0.0 0.1 -0.1
H 2.046 0.402 1.780 0.1 0.0 0.0
H 0.481 1.461 0.490 0.0 0.1 0.1
H 1.123 0.676 -0.963 -0.1 0.1 0.3
H 0.811 -1.683 -0.871 -0.2 0.1 0.0
H -2.136 1.235 1.370 0.1 0.0 0.5
H -3.982 2.544 0.376 0.3 -0.2 -0.2
H -3.302 0.972 -3.351 -0.1 0.0 0.0
H -1.414 -0.419 -2.519 0.5 -0.5 -0.5

Bond to hydrogen, length, relaxed length, force on H away from its neighbour:
C1–H16 1.086 1.086 0.4
C1–H17 1.087 1.087 0.0
C1–H18 1.087 1.087 -0.1
N4–H19 1.003 1.003 0.0
C5–H20 1.087 1.087 0.1
C5–H21 1.090 1.090 -0.3
O7–H22 0.976 0.976 -0.2
C11–H23 1.081 1.081 0.5
C12–H24 1.083 1.083 -0.4
C14–H25 1.082 1.082 0.0
C15–H26 1.078 1.078 0.9